# Heats of reaction (calculated, isolated molecules, 298.15 K, ±0.6 kcal/mol)

| reaction | type | heat of reaction (kcal/mol) |
| --- | --- | --- |
| C=CC(C#N)S(C)=O + [H][H] ⇌ CCC(C#N)S(C)=O | hydrogenation of the C=C bond | -31.3 |
| C=CC(C#N)S(C)=O + ClCl ⇌ C=CC(Cl)(C#N)S(C)=O + Cl | chlorination of a saturated carbon | -22.8 |
| C=CC(C#N)S(C)=O + ClCl ⇌ C=CC(C#N)S(=O)CCl + Cl | chlorination of a saturated carbon | -23.1 |
| C=CC(C#N)S(C)=O + Cl ⇌ CC(Cl)C(C#N)S(C)=O | addition of hydrogen chloride to the C=C bond | -15.5 |
| C=CC(C#N)S(C)=O + BrBr ⇌ CS(=O)C(C#N)C(Br)CBr | addition of bromine to the C=C bond | -25.2 |
| C=CC(C#N)S(C)=O + C=CC=C ⇌ CS(=O)C(C#N)C1CC=CCC1 | Diels-Alder reaction with 1,3-butadiene | -41.1 |
| C=CC(C#N)S(C)=O + O ⇌ CC(O)C(C#N)S(C)=O | addition of water to the C=C bond | -14.7 |
| C=CC(C#N)S(C)=O + C ⇌ C=C + CC(C#N)S(C)=O | exchange of groups with methane | 4.3 |
| C=CC(C(=C)C)S(C)=O + C ⇌ C=C(C)CS(C)=O + C=CC | exchange of groups with methane | 3.0 |
| C=CC(C(=C)C)S(C)=O + C=CC=C ⇌ C=C(C)C(C1CC=CCC1)S(C)=O | Diels-Alder reaction with 1,3-butadiene | -40.5 |
| C=CC(C(=C)C)S(C)=O + Cl ⇌ C=C(C)C(CCCl)S(C)=O | addition of hydrogen chloride to the C=C bond | -15.7 |
| C=CC(C(=C)C)S(C)=O + ClCl ⇌ C=CC(C(=C)C)S(=O)CCl + Cl | chlorination of a saturated carbon | -25.5 |
| C=CC(C(=C)C)S(C)=O + Br ⇌ C=CC(S(C)=O)C(C)(C)Br | addition of hydrogen bromide to the C=C bond | -17.6 |
| C=CC(C(=C)C)S(C)=O + Br ⇌ C=C(C)C(CCBr)S(C)=O | addition of hydrogen bromide to the C=C bond | -18.6 |
| C=CC(C(=C)C)S(C)=O + C=CC=C ⇌ C=CC(S(C)=O)C1(C)CC=CCC1 | Diels-Alder reaction with 1,3-butadiene | -38.7 |
| C=CC(C(=C)C)S(C)=O + [H][H] ⇌ C=C(C)C(CC)S(C)=O | hydrogenation of the C=C bond | -31.4 |
| C=CC(C(=O)OC)S(C)=O + ClCl ⇌ C=CC(Cl)(C(=O)OC)S(C)=O + Cl | chlorination of a saturated carbon | -23.7 |
| C=CC(C(=O)OC)S(C)=O + C ⇌ C=CC + COC(=O)CS(C)=O | exchange of groups with methane | 4.4 |
| C=CC(C(=O)OC)S(C)=O + [H][H] ⇌ CCC(C(=O)OC)S(C)=O | hydrogenation of the C=C bond | -30.1 |
| C=CC(C(=O)OC)S(C)=O + O ⇌ COC(=O)C(C(C)O)S(C)=O | addition of water to the C=C bond | -13.5 |
| C=CC(C(=O)OC)S(C)=O + Cl ⇌ COC(=O)C(C(C)Cl)S(C)=O | addition of hydrogen chloride to the C=C bond | -15.0 |
| C=CC(C(=O)OC)S(C)=O + C ⇌ C=CCS(C)=O + COC(C)=O | exchange of groups with methane | 1.7 |
| C=CC(C(=O)OC)S(C)=O + BrBr ⇌ COC(=O)C(C(Br)CBr)S(C)=O | addition of bromine to the C=C bond | -26.5 |
| C=CC(C(=O)OC)S(C)=O + O ⇌ C=CC(C(=O)O)S(C)=O + CO | hydrolysis of the C(=O)-O bond | 3.2 |
| C=CC(C1CCC1)S(C)=O + Br ⇌ CC(Br)C(C1CCC1)S(C)=O | addition of hydrogen bromide to the C=C bond | -15.9 |
| C=CC(C1CCC1)S(C)=O + Br ⇌ CS(=O)C(CCBr)C1CCC1 | addition of hydrogen bromide to the C=C bond | -15.9 |
| C=CC(C1CCC1)S(C)=O + O ⇌ CS(=O)C(CCO)C1CCC1 | addition of water to the C=C bond | -9.7 |
| C=CC(C1CCC1)S(C)=O + BrBr ⇌ CS(=O)C(C(Br)CBr)C1CCC1 | addition of bromine to the C=C bond | -24.7 |
| C=CC(C1CCC1)S(C)=O + C ⇌ C=CC + CS(=O)CC1CCC1 | exchange of groups with methane | 4.9 |
| C=CC(C1CCC1)S(C)=O + C=CC=C ⇌ CS(=O)C(C1CC=CCC1)C1CCC1 | Diels-Alder reaction with 1,3-butadiene | -37.1 |
| C=CC(C1CCC1)S(C)=O + C ⇌ C=C + CC(C1CCC1)S(C)=O | exchange of groups with methane | 5.7 |
| C=CC(C1CCC1)S(C)=O + Cl ⇌ CS(=O)C(CCCl)C1CCC1 | addition of hydrogen chloride to the C=C bond | -12.3 |
| C=CC(C=C)S(C)=O + C ⇌ C=CC + C=CCS(C)=O | exchange of groups with methane | 3.6 |
| C=CC(C=C)S(C)=O + BrBr ⇌ C=CC(C(Br)CBr)S(C)=O | addition of bromine to the C=C bond | -27.6 |
| C=CC(C=C)S(C)=O + ClCl ⇌ C=CC(Cl)(C=C)S(C)=O + Cl | chlorination of a saturated carbon | -28.1 |
| C=CC(C=C)S(C)=O + C ⇌ C=C + C=CC(C)S(C)=O | exchange of groups with methane | 4.0 |
| C=CC(C=C)S(C)=O + O ⇌ C=CC(C(C)O)S(C)=O | addition of water to the C=C bond | -14.7 |
| C=CC(C=C)S(C)=O + O ⇌ C=CC(CCO)S(C)=O | addition of water to the C=C bond | -11.9 |
| C=CC(C=C)S(C)=O + ClCl ⇌ C=CC(C=C)S(=O)CCl + Cl | chlorination of a saturated carbon | -25.7 |
| C=CC(C=C)S(C)=O + Cl ⇌ C=CC(CCCl)S(C)=O | addition of hydrogen chloride to the C=C bond | -16.4 |
| C=CC(CC#N)S(C)=O + BrBr ⇌ CS(=O)C(CC#N)C(Br)CBr | addition of bromine to the C=C bond | -26.0 |
| C=CC(CC#N)S(C)=O + [H][H] ⇌ CCC(CC#N)S(C)=O | hydrogenation of the C=C bond | -29.7 |
| C=CC(CC#N)S(C)=O + Br ⇌ CS(=O)C(CC#N)CCBr | addition of hydrogen bromide to the C=C bond | -16.2 |
| C=CC(CC#N)S(C)=O + O ⇌ CS(=O)C(CC#N)CCO | addition of water to the C=C bond | -10.6 |
| C=CC(CC#N)S(C)=O + Cl ⇌ CC(Cl)C(CC#N)S(C)=O | addition of hydrogen chloride to the C=C bond | -15.0 |
| C=CC(CC#N)S(C)=O + ClCl ⇌ C=CC(C(Cl)C#N)S(C)=O + Cl | chlorination of a saturated carbon | -23.2 |
| C=CC(CC#N)S(C)=O + Cl ⇌ CS(=O)C(CC#N)CCCl | addition of hydrogen chloride to the C=C bond | -14.2 |
| C=CC(CC#N)S(C)=O + Br ⇌ CC(Br)C(CC#N)S(C)=O | addition of hydrogen bromide to the C=C bond | -17.1 |
| C=CC(CC(C)=O)S(C)=O + Cl ⇌ CC(=O)CC(CCCl)S(C)=O | addition of hydrogen chloride to the C=C bond | -13.3 |
| C=CC(CC(C)=O)S(C)=O + ClCl ⇌ C=CC(CC(C)=O)S(=O)CCl + Cl | chlorination of a saturated carbon | -25.5 |
| C=CC(CC(C)=O)S(C)=O + O ⇌ C=CC(CC(C)(O)O)S(C)=O | hydration of the carbonyl group | -6.3 |
| C=CC(CC(C)=O)S(C)=O + [H][H] ⇌ CCC(CC(C)=O)S(C)=O | hydrogenation of the C=C bond | -30.4 |
| C=CC(CC(C)=O)S(C)=O + BrBr ⇌ CC(=O)CC(C(Br)CBr)S(C)=O | addition of bromine to the C=C bond | -27.1 |
| C=CC(CC(C)=O)S(C)=O + C=CC=C ⇌ CC(=O)CC(C1CC=CCC1)S(C)=O | Diels-Alder reaction with 1,3-butadiene | -38.4 |
| C=CC(CC(C)=O)S(C)=O + Br ⇌ CC(=O)CC(CCBr)S(C)=O | addition of hydrogen bromide to the C=C bond | -16.1 |
| C=CC(CC(C)=O)S(C)=O + CO ⇌ C=CC(CC(C)(O)OC)S(C)=O | addition of methanol to the carbonyl group | -7.6 |
| C=CC(CC)S(C)=O + C ⇌ C=CC + CCCS(C)=O | exchange of groups with methane | 4.5 |
| C=CC(CC)S(C)=O + Br ⇌ CCC(C(C)Br)S(C)=O | addition of hydrogen bromide to the C=C bond | -15.9 |
| C=CC(CC)S(C)=O + C=CC=C ⇌ CCC(C1CC=CCC1)S(C)=O | Diels-Alder reaction with 1,3-butadiene | -36.7 |
| C=CC(CC)S(C)=O + ClCl ⇌ C=CC(Cl)(CC)S(C)=O + Cl | chlorination of a saturated carbon | -29.7 |
| C=CC(CC)S(C)=O + Br ⇌ CCC(CCBr)S(C)=O | addition of hydrogen bromide to the C=C bond | -15.9 |
| C=CC(CC)S(C)=O + O ⇌ CCC(C(C)O)S(C)=O | addition of water to the C=C bond | -12.3 |
| C=CC(CC)S(C)=O + BrBr ⇌ CCC(C(Br)CBr)S(C)=O | addition of bromine to the C=C bond | -25.6 |
| C=CC(CC)S(C)=O + ClCl ⇌ C=CC(CCCl)S(C)=O + Cl | chlorination of a saturated carbon | -29.3 |
| C=CC(CCO)S(C)=O + BrBr ⇌ CS(=O)C(CCO)C(Br)CBr | addition of bromine to the C=C bond | -24.5 |
| C=CC(CCO)S(C)=O + Br ⇌ CC(Br)C(CCO)S(C)=O | addition of hydrogen bromide to the C=C bond | -18.0 |
| C=CC(CCO)S(C)=O ⇌ C=CC(C=C)S(C)=O + O | loss of water | 11.9 |
| C=CC(CCO)S(C)=O + C ⇌ C=CCS(C)=O + CCCO | exchange of groups with methane | 7.6 |
| C=CC(CCO)S(C)=O + Cl ⇌ CS(=O)C(CCO)CCCl | addition of hydrogen chloride to the C=C bond | -12.0 |
| C=CC(CCO)S(C)=O + [H][H] ⇌ CCC(CCO)S(C)=O | hydrogenation of the C=C bond | -30.0 |
| C=CC(CCO)S(C)=O + Br ⇌ CS(=O)C(CCO)CCBr | addition of hydrogen bromide to the C=C bond | -15.4 |
| C=CC(CCO)S(C)=O + O ⇌ CC(O)C(CCO)S(C)=O | addition of water to the C=C bond | -11.6 |
| C=CC(CCl)S(C)=O + Cl ⇌ CC(Cl)C(CCl)S(C)=O | addition of hydrogen chloride to the C=C bond | -14.5 |
| C=CC(CCl)S(C)=O ⇌ C=CC(=C)S(C)=O + Cl | loss of hydrogen chloride | 11.2 |
| C=CC(CCl)S(C)=O + [H][H] ⇌ CCC(CCl)S(C)=O | hydrogenation of the C=C bond | -29.7 |
| C=CC(CCl)S(C)=O + C ⇌ C=CC + CS(=O)CCCl | exchange of groups with methane | 4.3 |
| C=CC(CCl)S(C)=O + C ⇌ C=CC(C)S(C)=O + CCl | exchange of groups with methane | 2.9 |
| C=CC(CCl)S(C)=O + O ⇌ CS(=O)C(CCl)CCO | addition of water to the C=C bond | -9.5 |
| C=CC(CCl)S(C)=O + O ⇌ CC(O)C(CCl)S(C)=O | addition of water to the C=C bond | -13.7 |
| C=CC(CCl)S(C)=O + Br ⇌ CS(=O)C(CCl)CCBr | addition of hydrogen bromide to the C=C bond | -16.0 |
| C=CC(CN)S(C)=O + O ⇌ CS(=O)C(CN)CCO | addition of water to the C=C bond | -10.1 |
| C=CC(CN)S(C)=O + Cl ⇌ CC(Cl)C(CN)S(C)=O | addition of hydrogen chloride to the C=C bond | -14.8 |
| C=CC(CN)S(C)=O + Br ⇌ CC(Br)C(CN)S(C)=O | addition of hydrogen bromide to the C=C bond | -17.6 |
| C=CC(CN)S(C)=O + ClCl ⇌ C=CC(Cl)(CN)S(C)=O + Cl | chlorination of a saturated carbon | -30.5 |
| C=CC(CN)S(C)=O + C ⇌ C=C + CC(CN)S(C)=O | exchange of groups with methane | 5.3 |
| C=CC(CN)S(C)=O + O ⇌ CC(O)C(CN)S(C)=O | addition of water to the C=C bond | -13.1 |
| C=CC(CN)S(C)=O + Cl ⇌ CS(=O)C(CN)CCCl | addition of hydrogen chloride to the C=C bond | -14.4 |
| C=CC(CN)S(C)=O + C=CC=C ⇌ CS(=O)C(CN)C1CC=CCC1 | Diels-Alder reaction with 1,3-butadiene | -37.7 |
| C=CC(COC)S(C)=O + Cl ⇌ COCC(C(C)Cl)S(C)=O | addition of hydrogen chloride to the C=C bond | -15.4 |
| C=CC(COC)S(C)=O + C=CC=C ⇌ COCC(C1CC=CCC1)S(C)=O | Diels-Alder reaction with 1,3-butadiene | -38.3 |
| C=CC(COC)S(C)=O + C ⇌ C=CC(C)S(C)=O + COC | exchange of groups with methane | 5.2 |
| C=CC(COC)S(C)=O + Br ⇌ COCC(C(C)Br)S(C)=O | addition of hydrogen bromide to the C=C bond | -17.2 |
| C=CC(COC)S(C)=O + Cl ⇌ COCC(CCCl)S(C)=O | addition of hydrogen chloride to the C=C bond | -14.6 |
| C=CC(COC)S(C)=O + O ⇌ COCC(C(C)O)S(C)=O | addition of water to the C=C bond | -13.5 |
| C=CC(COC)S(C)=O + O ⇌ COCC(CCO)S(C)=O | addition of water to the C=C bond | -10.2 |
| C=CC(COC)S(C)=O + ClCl ⇌ C=CC(C(Cl)OC)S(C)=O + Cl | chlorination of a saturated carbon | -33.8 |